**Reaction enthalpies from bond strengths (computed, isolated molecules, 298.15 K, bond dissociation enthalpies in kJ/mol, ±2 kJ/mol)**

C=CC(NC=CCCl)c1ccc(C(F)(F)F)cc1 + ClCl (chlorine) -> C=CC(Cl)NC=CCCl + FC(F)(F)c1ccc(Cl)cc1; broken C-C in C=CC(NC=CCCl)c1ccc(C(F)(F)F)cc1 343, Cl-Cl in ClCl (chlorine) 242; formed C-Cl in C=CC(Cl)NC=CCCl 272, C-Cl in FC(F)(F)c1ccc(Cl)cc1 405; ΔH 585 - 677 = -92 kJ/mol

C=CCC(=NO)c1ccc(Cl)cc1 + Cl (hydrogen chloride) -> C=CCC(=NO)c1ccc(Cl)c(Cl)c1 + [H][H] (hydrogen); broken C-H in C=CCC(=NO)c1ccc(Cl)cc1 479, Cl-H in Cl (hydrogen chloride) 431; formed C-Cl in C=CCC(=NO)c1ccc(Cl)c(Cl)c1 403, H-H in [H][H] (hydrogen) 435; ΔH 910 - 838 = 72 kJ/mol

CC(C)COc1cccc(O)c1 + F (hydrogen fluoride) -> CC(C)COc1cccc(F)c1 + O (water); broken C-O in CC(C)COc1cccc(O)c1 466, F-H in F (hydrogen fluoride) 570; formed C-F in CC(C)COc1cccc(F)c1 529, O-H in O (water) 496; ΔH 1036 - 1025 = 11 kJ/mol

N#Cc1ncccc1[N+](=O)[O-] + Br (hydrogen bromide) -> O=[N+]([O-])c1cccnc1Br + C#N (hydrogen cyanide); broken C-C in N#Cc1ncccc1[N+](=O)[O-] 507, Br-H in Br (hydrogen bromide) 365; formed C-Br in O=[N+]([O-])c1cccnc1Br 304, C-H in C#N (hydrogen cyanide) 528; ΔH 872 - 832 = 40 kJ/mol

COCCC=N + ClCl (chlorine) -> Cl (hydrogen chloride) + COCCC(=N)Cl; broken H-C in COCCC=N 399, Cl-Cl in ClCl (chlorine) 242; formed H-Cl in Cl (hydrogen chloride) 431, C-Cl in COCCC(=N)Cl 361; ΔH 641 - 792 = -151 kJ/mol